# Geometry, calculated (isolated molecules, Å, at the energy minimum)

43
C13H20N5O3PS
N -3.5396 0.1983 -1.6679
H -0.5551 -2.9305 -2.0426
H 0.6890 -2.1227 5.1679
C -1.9340 1.5958 -0.7961
H 0.3393 -2.9604 3.6481
C 1.0303 1.1559 -2.7830
O 2.4009 1.3223 -2.3685
C -1.4270 -0.6399 3.5849
H 1.9531 -2.2821 3.9510
O -0.5379 1.1142 1.1137
H 0.4587 2.0279 -2.4537
C -0.0189 -1.5431 -0.5190
H 0.2791 -2.9921 1.0739
C -0.9559 2.1256 0.2135
H -1.6640 -0.5053 4.6402
H -1.9096 0.1544 3.0203
H -0.1028 2.5801 -0.2891
H 1.7277 -1.1827 1.5524
C 0.8843 -2.1279 4.0960
N 1.7256 1.2857 0.7679
H -2.8024 -0.1701 0.2498
H -0.1089 0.9157 -4.5887
H 1.3344 1.9237 -4.7600
H -1.1859 -2.0186 1.2194
P 0.3929 -0.5029 3.3896
N -2.0921 2.1864 -1.9676
S -3.2187 1.3380 -2.7847
N -0.2222 -2.0289 -1.7569
C 0.6751 -0.8868 1.6045
C -2.7710 0.4587 -0.6266
H -1.8184 -1.6072 3.2672
H -1.4369 2.8927 0.8203
H 1.4872 0.1594 -4.6305
C 0.9309 1.0280 -4.2873
C 0.6003 0.3663 0.6893
C 0.4376 -0.2642 -0.6595
C 0.5206 -0.0454 -2.0532
C -0.1432 -2.0038 0.8963
H 1.8947 1.4782 1.7515
N 0.1131 -1.1292 -2.7120
H 2.7098 2.1623 -2.7156
H 2.9516 0.8644 -0.5949
O 2.9084 0.6095 0.3397

Structure: C[C@H](O)c1n[nH]c2c1[C@@](NO)(OCc1cnsn1)[C@@H](P(C)C)C2